Bond strengths, computed (isolated molecules, 298.15 K, ±1.9 kJ/mol)

N#CCC(N)=O

bond,radicals formed,bond dissociation enthalpy (kJ/mol)
C-C,[C]#N + [CH2]C(N)=O,487.2
C-C,[CH2]C#N + N[C]=O,333.2
C-N,N#CC[C]=O + [NH2] (amino radical),429.2
C-H,N#C[CH]C(N)=O + [H] (hydrogen atom),383.6
N-H,N#CCC([NH])=O + [H] (hydrogen atom),482.6

COc1cnc(NO)s1

bond,radicals formed,bond dissociation enthalpy (kJ/mol)
C-O,[CH3] (methyl radical) + [O]c1cnc(NO)s1,192.8
C-O,C[O] (methoxy radical) + ONc1nc[c]s1,426.8
C-N,COc1cn[c]s1 + [NH]O,349.3
N-O,COc1cnc([NH])s1 + [OH] (hydroxyl radical),174.3
C-H,[CH2]Oc1cnc(NO)s1 + [H] (hydrogen atom),411.7
C-H,COc1[c]nc(NO)s1 + [H] (hydrogen atom),481.3
N-H,COc1cnc([N]O)s1 + [H] (hydrogen atom),303.9
O-H,COc1cnc(N[O])s1 + [H] (hydrogen atom),301.2